**Conformers, calculated (isolated molecules, atoms numbered as in the SMILES, hydrogens last, from a machine-learned potential, ±0.004 eV)**

**C[C@H]([C@@H]1CCCC[C@H]1C(F)F)C(F)(F)F**

| conformer | shape | relative energy (eV) |
| --- | --- | --- |
| 1 | C1-C2-C3-C4 -63°; C7-C8-C9-F10 -51°; C1-C2-C12-F13 -179°; C2 on C3 equatorial; C9 on C8 equatorial | 0.000 |
| 2 | C1-C2-C3-C4 90°; C7-C8-C9-F10 -56°; C1-C2-C12-F13 60°; C2 on C3 equatorial; C9 on C8 equatorial | 0.079 |
| 3 | C1-C2-C3-C4 -140°; C7-C8-C9-F10 -59°; C1-C2-C12-F13 65°; C2 on C3 equatorial; C9 on C8 equatorial | 0.127 |
| 4 | C1-C2-C3-C4 -160°; C7-C8-C9-F10 -171°; C1-C2-C12-F13 -48°; C2 on C3 axial; C9 on C8 axial | 0.144 |
| 5 | C1-C2-C3-C4 90°; C7-C8-C9-F10 -55°; C1-C2-C12-F13 -174°; C2 on C3 axial; C9 on C8 axial | 0.187 |

**C[C@H]([C@@H]1CCCC[C@@H]1C(F)F)C(F)(F)F**

| conformer | shape | relative energy (eV) |
| --- | --- | --- |
| 1 | C1-C2-C3-C4 54°; C7-C8-C9-F10 49°; C1-C2-C12-F13 -63°; C2 on C3 equatorial; C9 on C8 axial | 0.000 |
| 2 | C1-C2-C3-C4 -93°; C7-C8-C9-F10 159°; C1-C2-C12-F13 172°; C2 on C3 equatorial; C9 on C8 axial | 0.055 |
| 3 | C1-C2-C3-C4 61°; C7-C8-C9-F10 -85°; C1-C2-C12-F13 -63°; C2 on C3 equatorial; C9 on C8 axial | 0.090 |
| 4 | C1-C2-C3-C4 -72°; C7-C8-C9-F10 61°; C1-C2-C12-F13 -62°; C2 on C3 axial; C9 on C8 equatorial | 0.095 |
| 5 | C1-C2-C3-C4 96°; C7-C8-C9-F10 54°; C1-C2-C12-F13 60°; C2 on C3 axial; C9 on C8 equatorial | 0.144 |

**COCC(=O)[C@H](O)c1ccc(Cl)cc1**

| conformer | shape | relative energy (eV) |
| --- | --- | --- |
| 1 | C1-O2-C3-C4 -170°; O2-C3-C4-O5 -149°; C3-C4-C6-O7 -177°; C4-C6-O7-H21 -3°; C4-C6-C8-C9 -101°; hydrogen bond O7-H···O5 1.98 Å | 0.000 |
| 2 | C1-O2-C3-C4 74°; O2-C3-C4-O5 -143°; C3-C4-C6-O7 -173°; C4-C6-O7-H21 -6°; C4-C6-C8-C9 -89°; hydrogen bond O7-H···O5 1.98 Å | 0.014 |
| 3 | C1-O2-C3-C4 78°; O2-C3-C4-O5 -9°; C3-C4-C6-O7 177°; C4-C6-O7-H21 7°; C4-C6-C8-C9 -100°; hydrogen bond O7-H···O5 1.97 Å | 0.067 |
| 4 | C1-O2-C3-C4 77°; O2-C3-C4-O5 -4°; C3-C4-C6-O7 -177°; C4-C6-O7-H21 2°; C4-C6-C8-C9 -101°; hydrogen bond O7-H···O5 1.97 Å | 0.067 |
| 5 | C1-O2-C3-C4 -74°; O2-C3-C4-O5 -6°; C3-C4-C6-O7 177°; C4-C6-O7-H21 6°; C4-C6-C8-C9 -100°; hydrogen bond O7-H···O5 1.97 Å | 0.074 |

**CC(=O)Nc1ccc2c(c1Cc1ccccc1)CC2**

| conformer | shape | relative energy (eV) |
| --- | --- | --- |
| 1 | C1-C2-N4-C5 178°; C2-N4-C5-C6 -25°; C9-C10-C11-C12 -116°; C10-C11-C12-C13 -139° | 0.000 |
| 2 | C1-C2-N4-C5 -180°; C2-N4-C5-C6 124°; C9-C10-C11-C12 126°; C10-C11-C12-C13 -47° | 0.032 |
| 3 | C1-C2-N4-C5 172°; C2-N4-C5-C6 -119°; C9-C10-C11-C12 -30°; C10-C11-C12-C13 -65° | 0.059 |